**Geometry, computed (gas phase, Å, at the energy minimum)**

35
C10H17FO5S2
H 4.1724 1.7695 -0.1435
S -2.3330 1.5455 0.0861
H 4.1776 0.1807 0.6995
C -1.1202 -0.8392 -0.3615
C 1.7314 0.2905 -1.1662
H 1.2648 -0.2860 -1.9702
O -2.4784 -1.8094 2.3010
S 3.4576 0.0078 -1.5421
H 1.5326 2.1067 -2.3512
H -3.7786 -1.8969 -0.0513
H -0.1722 2.1698 0.8661
O -0.3652 -0.1229 1.8588
C -0.5488 1.4783 0.1137
H -2.6899 -2.7103 2.0498
C 1.3051 -0.2313 0.1950
O 3.6507 -1.4131 -1.5074
F 1.9638 2.5319 -0.4401
C -3.6522 -0.8832 0.3440
H -0.7234 -0.9122 -1.3735
C -2.5232 -0.2021 -0.4367
C 1.2948 1.7314 -1.3605
H -1.0076 -0.8261 2.0334
C -0.1782 0.0310 0.4706
H -2.8360 -0.1880 -1.4795
H 1.8560 0.2809 0.9842
H -1.1540 -1.8483 0.0483
O -0.0667 1.8594 -1.1867
H -3.2788 0.0366 2.2536
H -4.4746 -1.2637 2.2888
C -3.5264 -0.9441 1.8539
H 5.4305 0.5518 -0.5124
C 4.3940 0.7108 -0.2228
O 3.7448 0.7458 -2.7385
H -4.5818 -0.3536 0.1187
H 1.5131 -1.2978 0.2782

Structure: CS(=O)(=O)[C@H]1C[C@]2(O)C[C@@H](CCO)S[C@@H]2O[C@H]1F